Bond strengths of COC1CCCCCNC1C(=O)Nc1cccs1 (calculated, isolated molecules, 298.15 K, some bonds left out, ±3 kJ/mol):

bond: radicals formed, bond dissociation enthalpy (kJ/mol)
C-H: COC1CCCCCNC1C(=O)Nc1cc[c]s1 + [H], 492
C-N: COC1CCCCCNC1C([NH])=O + [c]1cccs1, 486
C-H: COC1CCCCCNC1C(=O)Nc1[c]ccs1 + [H], 486
C-H: COC1CCCCCNC1C(=O)Nc1c[c]cs1 + [H], 482
C-H: COC1CCC[CH]CNC1C(=O)Nc1cccs1 + [H], 411
C-H: COC1[CH]CCCCNC1C(=O)Nc1cccs1 + [H], 410
N-H: COC1CCCCC[N]C1C(=O)Nc1cccs1 + [H], 408
C-H: [CH2]OC1CCCCCNC1C(=O)Nc1cccs1 + [H], 404
C-H: COC1CC[CH]CCNC1C(=O)Nc1cccs1 + [H], 398
C-H: COC1C[CH]CCCNC1C(=O)Nc1cccs1 + [H], 395
C-H: CO[C]1CCCCCNC1C(=O)Nc1cccs1 + [H], 393
C-H: COC1CCCC[CH]NC1C(=O)Nc1cccs1 + [H], 385
N-H: COC1CCCCCNC1C(=O)[N]c1cccs1 + [H], 382
C-O: C[O] + O=C(Nc1cccs1)C1[CH]CCCCCN1, 367
C-C: COC1[CH]NCCCCC1 + O=[C]Nc1cccs1, 367
C-H: COC1CCCCCN[C]1C(=O)Nc1cccs1 + [H], 362
C-N: COC1CCCCCNC1[C]=O + [NH]c1cccs1, 339